Conformers (computed, isolated molecules, atoms numbered as in the SMILES, hydrogens last, machine-learned potential, ±0.1 kcal/mol)

**N[C@](O)(CCCl)B(O)O**

conformer	shape	energy above the lowest (kcal/mol)
1	H10-N1-C2-O3 -49°; N1-C2-O3-H12 134°; N1-C2-C4-C5 180°; C2-C4-C5-Cl6 -178°; N1-C2-B7-O8 30°; hydrogen bond O3-H···O9 2.26 Å	0.00
2	H10-N1-C2-O3 88°; N1-C2-O3-H12 22°; N1-C2-C4-C5 174°; C2-C4-C5-Cl6 180°; N1-C2-B7-O8 52°; hydrogen bond O9-H···O3 2.17 Å	0.24
3	H10-N1-C2-O3 -66°; N1-C2-O3-H12 -58°; N1-C2-C4-C5 170°; C2-C4-C5-Cl6 -86°; N1-C2-B7-O8 70°; hydrogen bond O9-H···O3 2.12 Å	2.17
4	H10-N1-C2-O3 -54°; N1-C2-O3-H12 -71°; N1-C2-C4-C5 -61°; C2-C4-C5-Cl6 -77°; N1-C2-B7-O8 22°; hydrogen bond O9-H···O3 2.27 Å	2.75
5	H10-N1-C2-O3 51°; N1-C2-O3-H12 -172°; N1-C2-C4-C5 -63°; C2-C4-C5-Cl6 -179°; N1-C2-B7-O8 -19°	5.56

**N[C@](O)(CCCl)c1ccc(Cl)cc1**

conformer	shape	energy above the lowest (kcal/mol)
1	H14-N1-C2-O3 -62°; N1-C2-O3-H16 -158°; N1-C2-C4-C5 -167°; C2-C4-C5-Cl6 -67°; N1-C2-C7-C8 -132°	0.00
2	H14-N1-C2-O3 66°; N1-C2-O3-H16 -61°; N1-C2-C4-C5 -178°; C2-C4-C5-Cl6 -176°; N1-C2-C7-C8 -135°	0.85
3	H14-N1-C2-O3 -78°; N1-C2-O3-H16 -34°; N1-C2-C4-C5 -80°; C2-C4-C5-Cl6 70°; N1-C2-C7-C8 34°	1.13
4	H14-N1-C2-O3 49°; N1-C2-O3-H16 64°; N1-C2-C4-C5 177°; C2-C4-C5-Cl6 84°; N1-C2-C7-C8 -141°	1.53
5	H14-N1-C2-O3 -174°; N1-C2-O3-H16 -65°; N1-C2-C4-C5 47°; C2-C4-C5-Cl6 69°; N1-C2-C7-C8 -127°	2.33